## Computed conformers of CS/C=C/C=C/C=C/Cc1ccccc1 (gas phase, atoms numbered as in the SMILES, hydrogens last, from a machine-learned potential, ±0.1 kcal/mol)

conformer  shape                                                                                          energy above the lowest (kcal/mol)
1          C1-S2-C3-C4 -150°; C3-C4-C5-C6 180°; C5-C6-C7-C8 180°; C7-C8-C9-C10 0°; C8-C9-C10-C11 90°      0.00
2          C1-S2-C3-C4 150°; C3-C4-C5-C6 -179°; C5-C6-C7-C8 -180°; C7-C8-C9-C10 120°; C8-C9-C10-C11 -63°  0.14
3          C1-S2-C3-C4 -178°; C3-C4-C5-C6 180°; C5-C6-C7-C8 180°; C7-C8-C9-C10 1°; C8-C9-C10-C11 86°      0.23
4          C1-S2-C3-C4 -178°; C3-C4-C5-C6 179°; C5-C6-C7-C8 179°; C7-C8-C9-C10 -121°; C8-C9-C10-C11 77°   0.48
5          C1-S2-C3-C4 -146°; C3-C4-C5-C6 29°; C5-C6-C7-C8 -179°; C7-C8-C9-C10 -118°; C8-C9-C10-C11 62°   2.90